A relaxed molecule: calculated positions (Å); atoms in no particular order

atom x y z
H1 0.84 1.91 1.01
C2 -0.20 1.66 -3.20
H3 -0.63 -2.00 0.05
C4 -0.24 -1.29 0.76
C5 0.08 0.01 0.34
H6 -0.89 -1.37 -2.01
C7 0.76 0.52 2.62
H8 -0.32 -2.68 2.39
H9 -0.12 2.42 -3.96
C10 -0.59 -0.34 -2.10
C11 -0.07 -1.68 2.08
C12 0.58 0.90 1.29
H13 1.15 1.22 3.34
H14 -0.98 -0.05 -4.26
C15 -0.11 0.41 -1.06
S16 0.28 2.01 -1.59
C17 -0.64 0.37 -3.33
C18 0.44 -0.77 3.00
Cl19 0.66 -1.26 4.64

Bonds of each atom but hydrogen, with their lengths:
C2: H9 1.08, S16 1.72, C17 1.37
C4: H3 1.08, C5 1.40, C11 1.39
C5: C4 1.40, C12 1.39, C15 1.47
C7: C12 1.39, H13 1.08, C18 1.38
C10: H6 1.08, C15 1.37, C17 1.42
C11: C4 1.39, H8 1.08, C18 1.39
C12: H1 1.08, C5 1.39, C7 1.39
C15: C5 1.47, C10 1.37, S16 1.73
S16: C2 1.72, C15 1.73
C17: C2 1.37, C10 1.42, H14 1.08
C18: C7 1.38, C11 1.39, Cl19 1.73
Cl19: C18 1.73

Aromatic bonds: C2:S16, C2:C17, C4:C5, C4:C11, C5:C12, C7:C12, C7:C18, C10:C15, C10:C17, C11:C18, C15:S16

SMILES: Clc1ccc(-c2cccs2)cc1

Atoms in the order of the SMILES: Cl19, C18, C7, C12, C5, C15, C10, C17, C2, S16, C4, C11